Calculated conformers of C=C/C=C\C(C)(C)C (isolated molecules, atoms numbered as in the SMILES, hydrogens last, from a machine-learned potential, ±0.004 eV)

| conformer | shape | energy above the lowest (eV) |
| --- | --- | --- |
| 1 | C1-C2-C3-C4 180°; C3-C4-C5-C6 -62° | 0.000 |
| 2 | C1-C2-C3-C4 180°; C3-C4-C5-C6 -122° | 0.015 |
| 3 | C1-C2-C3-C4 -59°; C3-C4-C5-C6 -141° | 0.196 |